# Acidities, calculated (gas phase, 298.15 K, from a machine-learned potential, ±0.5 kcal/mol)

## COC(=O)c1cscc1O

ion formed: atom | deprotonation enthalpy (kcal/mol)
COC(=O)c1cscc1[O-]: O | 351.2

## COC(=O)c1cscc1S

COC(=O)c1cscc1[S-]: S | 340.8